Distorted molecules, computed positions (Å) and forces (eV/Å, ±0.009). Atoms in the order of the SMILES, hydrogens last

## FC/N=C\c1ccc(C(F)(F)F)cc1

Energy above the relaxed shape: 6.766 eV

atom x y z Fx Fy Fz
F1 -3.634 -2.809 1.198 0.396 1.385 -1.440
C2 -2.853 -1.713 0.467 4.208 -8.175 8.267
N3 -2.448 -2.104 -0.647 5.555 0.261 -8.620
C4 -1.307 -1.565 -1.311 -7.178 1.542 11.353
C5 -0.454 -0.654 -0.710 3.283 4.876 1.164
C6 -0.785 0.400 0.210 6.067 -0.174 -0.756
C7 0.281 1.377 0.725 -2.038 -6.871 -4.796
C8 1.557 1.186 0.254 -0.525 4.250 1.241
C9 2.550 2.360 0.682 -3.772 -1.047 -3.130
F10 2.907 3.250 -0.331 -1.873 0.359 1.501
F11 3.568 1.673 0.736 6.782 -2.509 2.465
F12 2.195 2.914 1.837 0.550 0.662 -0.778
C13 1.970 0.185 -0.614 -1.212 -0.540 -1.818
C14 0.924 -0.528 -1.152 -0.503 -6.065 -2.253
H15 -3.304 -0.953 0.666 -6.171 8.778 1.029
H16 -2.067 -1.625 1.334 -0.177 -0.148 -1.379
H17 -1.227 -2.036 -2.077 1.974 -4.988 -9.291
H18 -1.737 0.487 0.438 -4.241 0.863 1.504
H19 -0.043 2.073 1.342 -0.967 3.268 2.622
H20 2.919 0.001 -1.126 -0.076 0.655 0.876
H21 1.142 -1.590 -1.961 -0.082 3.618 2.238

Bond to hydrogen, length, relaxed length, force on H away from its neighbour:
C2–H15 0.906 1.092 10.663
C2–H16 1.174 1.092 -1.148
C4–H17 0.903 1.089 10.661
C6–H18 0.983 1.079 4.533
C7–H19 0.985 1.079 4.270
C13–H20 1.094 1.079 -0.586
C14–H21 1.353 1.082 -4.192

## c1cncc(-c2cccs2)c1

Energy above the relaxed shape: 6.517 eV

atom x y z Fx Fy Fz
C1 -1.089 -2.315 -1.498 8.393 5.778 5.910
C2 0.225 -3.002 -1.533 0.059 9.891 4.737
N3 1.472 -2.527 -0.915 -4.933 0.570 -1.056
C4 1.292 -1.252 -0.367 4.946 -5.795 -1.744
C5 0.335 -0.437 -0.401 -11.326 4.014 1.944
C6 0.251 0.895 0.409 10.966 -6.937 -6.086
C7 -0.683 1.470 0.911 -11.354 3.751 6.397
C8 -0.374 2.718 1.596 -2.075 0.976 -1.333
C9 0.899 3.050 1.169 -1.546 4.641 5.293
S10 1.834 1.876 0.675 0.298 -4.412 -3.074
C11 -1.079 -0.949 -0.697 5.867 -4.364 -3.784
H12 -1.935 -2.513 -1.903 -5.115 -2.185 -2.713
H13 0.183 -3.888 -1.803 0.482 -8.080 -2.970
H14 2.085 -0.797 0.075 3.211 0.269 1.137
H15 -1.773 0.954 1.111 2.787 1.399 -0.919
H16 -1.245 3.343 2.083 2.397 -1.094 -0.975
H17 1.471 3.820 1.723 -0.618 0.134 -0.773
H18 -1.748 -0.209 -0.904 -2.439 1.442 0.010

Bond to hydrogen, length, relaxed length, force on H away from its neighbour:
C1–H12 0.959 1.080 6.112
C2–H13 0.927 1.082 8.564
C4–H14 1.015 1.084 3.123
C7–H15 1.222 1.080 -3.226
C8–H16 1.177 1.078 -2.757
C9–H17 1.108 1.077 -0.613
C11–H18 1.019 1.080 2.647

## CC#Cc1cccc(CP(C)C)c1

Energy above the relaxed shape: 3.716 eV

atom x y z Fx Fy Fz
C1 0.336 -5.217 -0.411 -0.020 -0.012 -0.005
C2 0.458 -3.774 -0.580 -0.007 -0.041 -0.008
C3 0.566 -2.578 -0.719 0.012 -0.010 0.012
C4 0.698 -1.163 -0.883 0.018 0.651 2.204
C5 0.783 -0.600 -2.160 0.169 1.530 -1.165
C6 0.925 0.774 -2.301 -0.210 -2.223 -0.523
C7 0.975 1.594 -1.180 0.674 5.155 -4.455
C8 0.923 1.468 0.067 -1.315 -13.857 1.727
C9 0.897 1.938 1.313 0.380 4.771 3.914
P10 -0.749 2.563 1.924 -0.327 0.206 0.249
C11 -1.704 1.002 2.041 0.070 -0.083 -0.065
C12 -1.475 3.225 0.373 0.043 0.041 0.035
C13 0.750 -0.327 0.237 0.116 2.194 -1.286
H14 1.294 -5.655 -0.137 0.003 -0.009 0.005
H15 0.001 -5.686 -1.335 0.003 0.004 0.014
H16 -0.383 -5.456 0.371 0.013 0.006 -0.012
H17 0.745 -1.244 -3.027 0.011 0.039 -0.030
H18 1.001 1.207 -3.288 0.004 0.066 0.115
H19 1.092 2.663 -1.299 0.131 0.773 -1.541
H20 1.501 2.828 1.128 0.136 1.061 1.245
H21 1.350 1.422 2.161 0.054 -0.410 -0.583
H22 -1.306 0.382 2.845 -0.005 0.013 -0.011
H23 -2.735 1.250 2.292 0.000 0.034 0.002
H24 -1.693 0.431 1.112 0.012 -0.020 -0.005
H25 -0.919 4.106 0.051 -0.007 0.000 -0.007
H26 -1.482 2.492 -0.433 -0.006 -0.011 -0.010
H27 -2.499 3.536 0.581 0.010 -0.008 0.028
H28 0.692 -0.772 1.222 0.042 0.143 0.157

Bond to hydrogen, length, relaxed length, force on H away from its neighbour:
C1–H14 1.088 1.088 0.008
C1–H15 1.089 1.089 -0.015
C1–H16 1.089 1.089 -0.019
C5–H17 1.081 1.081 0.000
C6–H18 1.080 1.080 -0.078
C7–H19 1.082 1.082 0.947
C9–H20 1.091 1.091 0.729
C9–H21 1.091 1.091 -0.237
C11–H22 1.091 1.091 -0.017
C11–H23 1.090 1.090 0.008
C11–H24 1.091 1.091 0.015
C12–H25 1.090 1.090 -0.002
C12–H26 1.089 1.089 0.015
C12–H27 1.090 1.090 -0.006
C13–H28 1.082 1.082 0.082

## Nc1ccc(COC(=O)OCBr)cc1

Energy above the relaxed shape: 4.335 eV

atom x y z Fx Fy Fz
N1 0.502 2.879 3.127 0.041 -0.029 -0.039
C2 0.474 1.726 2.346 0.027 0.042 0.018
C3 1.662 1.085 1.984 0.043 0.010 0.011
C4 1.626 -0.094 1.256 -0.004 -0.011 -0.005
C5 0.414 -0.666 0.870 0.053 0.027 -0.180
C6 0.395 -1.923 0.064 -0.544 -0.083 0.886
O7 0.620 -1.657 -1.348 10.555 -3.384 5.218
C8 -0.117 -1.297 -2.136 -19.938 2.041 4.184
O9 -1.583 -1.211 -1.610 5.727 -0.318 -2.034
O10 -0.061 -0.965 -3.270 4.567 1.692 -7.937
C11 -1.100 -0.626 -4.141 -1.052 -0.122 -0.034
Br12 -1.911 -2.205 -4.934 0.216 0.219 0.184
C13 -0.768 -0.026 1.237 -0.170 0.012 0.011
C14 -0.742 1.153 1.968 0.031 -0.102 -0.015
H15 1.349 3.418 3.049 -0.017 -0.016 0.007
H16 -0.316 3.459 3.048 -0.016 -0.001 0.002
H17 2.611 1.512 2.281 -0.008 -0.010 -0.003
H18 2.555 -0.577 0.982 0.035 -0.003 0.001
H19 1.221 -2.577 0.329 0.073 0.101 -0.174
H20 -0.548 -2.453 0.168 -0.018 0.149 -0.331
H21 -1.897 -0.100 -3.630 0.158 -0.122 0.278
H22 -0.663 -0.063 -4.952 0.207 -0.085 0.061
H23 -1.716 -0.449 0.935 0.049 -0.002 -0.101
H24 -1.669 1.635 2.251 -0.012 -0.007 -0.007

Bond to hydrogen, length, relaxed length, force on H away from its neighbour:
N1–H15 1.007 1.007 -0.023
N1–H16 1.006 1.006 0.012
C3–H17 1.082 1.082 -0.012
C4–H18 1.082 1.082 0.031
C6–H19 1.086 1.086 -0.048
C6–H20 1.087 1.087 -0.089
C11–H21 1.083 1.083 -0.044
C11–H22 1.080 1.080 -0.006
C13–H23 1.081 1.081 -0.014
C14–H24 1.082 1.082 0.005

## C=C[C@H](C#N)C[C@H](C=C)C(=C)C

Energy above the relaxed shape: 1.798 eV

atom x y z Fx Fy Fz
C1 -0.925 -1.430 3.674 -4.341 0.327 5.515
C2 -0.159 -1.302 2.670 2.997 0.811 -4.410
C3 -0.295 -0.212 1.539 1.630 0.965 3.556
C4 -1.346 0.759 1.893 -0.172 0.118 0.097
N5 -2.171 1.509 2.219 0.370 -0.362 -0.218
C6 -0.450 -0.805 0.227 -3.726 -1.859 -0.758
C7 -0.495 0.165 -0.887 0.749 2.709 -0.398
C8 -0.763 -0.472 -2.165 -1.749 -0.417 -1.625
C9 -0.329 -0.141 -3.380 1.454 1.065 1.127
C10 0.776 0.981 -1.013 1.653 2.694 1.699
C11 0.828 2.352 -0.907 0.768 0.222 -0.027
C12 2.133 0.283 -1.029 -4.110 -4.483 0.616
H13 -0.800 -2.229 4.439 0.215 0.540 -0.836
H14 -1.820 -0.707 4.053 2.213 -1.547 -1.647
H15 0.739 -1.970 2.483 -1.340 0.674 0.311
H16 0.687 0.366 1.584 -1.097 -0.497 -0.141
H17 0.309 -1.526 0.086 0.710 -0.958 -0.276
H18 -1.521 -1.350 0.207 2.369 0.754 0.056
H19 -1.312 0.911 -0.687 0.484 -0.627 -0.126
H20 -1.637 -1.103 -2.176 0.001 -0.748 0.256
H21 -0.659 -0.676 -4.226 -0.348 -0.251 -0.874
H22 0.430 0.657 -3.468 -0.409 -0.649 -0.283
H23 1.867 2.928 -0.915 -2.375 -1.416 -0.046
H24 -0.077 3.004 -0.786 0.897 -0.826 -0.235
H25 2.027 -0.429 -1.879 0.478 -0.053 0.640
H26 2.924 0.839 -1.237 3.164 2.920 -0.680
H27 2.356 -0.340 -0.087 -0.485 0.896 -1.288

Bond to hydrogen, length, relaxed length, force on H away from its neighbour:
C1–H13 1.113 1.079 -0.938
C1–H14 1.211 1.082 -3.074
C2–H15 1.135 1.085 -1.508
C3–H16 1.140 1.095 -1.202
C6–H17 1.056 1.091 1.201
C6–H18 1.202 1.092 -2.454
C7–H19 1.124 1.095 -0.790
C8–H20 1.078 1.087 0.434
C9–H21 1.054 1.080 0.938
C9–H22 1.105 1.082 -0.727
C11–H23 1.188 1.082 -2.763
C11–H24 1.122 1.082 -1.229
C12–H25 1.114 1.089 -0.500
C12–H26 0.989 1.088 4.315
C12–H27 1.151 1.092 -1.633

## CS[C@H]1C=C1[SiH3]

Energy above the relaxed shape: 0.185 eV

atom x y z Fx Fy Fz
C1 0.045 -1.205 1.966 1.625 -1.370 1.604
S2 1.294 -1.463 0.732 0.501 0.557 -0.747
C3 1.292 0.210 -0.008 -0.533 -2.032 -0.963
C4 1.429 0.352 -1.477 1.392 -0.293 -0.753
C5 0.227 0.532 -1.045 -0.817 0.565 0.284
Si6 -1.549 0.942 -1.267 -0.386 -0.778 0.166
H7 0.011 -2.157 2.550 -0.127 0.748 -0.419
H8 -0.882 -1.017 1.546 -1.826 0.419 -0.780
H9 0.356 -0.425 2.646 -0.100 0.257 0.158
H10 1.683 0.936 0.627 0.482 1.222 1.016
H11 2.136 0.286 -2.317 -0.603 0.060 0.632
H12 -2.353 -0.248 -0.768 0.350 0.645 -0.204
H13 -1.835 1.139 -2.701 -0.007 0.077 0.073
H14 -1.896 2.143 -0.477 0.048 -0.076 -0.067

Bond to hydrogen, length, relaxed length, force on H away from its neighbour:
C1–H7 1.117 1.087 -0.852
C1–H8 1.035 1.087 2.028
C1–H9 1.081 1.089 0.256
C3–H10 1.041 1.087 1.653
C4–H11 1.100 1.074 -0.874
Si6–H12 1.520 1.474 -0.757
Si6–H13 1.475 1.473 -0.059
Si6–H14 1.479 1.473 -0.109

## NC/C=C(\O)CN

Energy above the relaxed shape: 1.479 eV

atom x y z Fx Fy Fz
N1 -2.310 -0.245 0.012 0.630 0.248 0.350
C2 -1.584 0.076 -1.230 0.115 0.079 -0.223
C3 -0.099 0.002 -1.017 -0.662 0.036 0.302
C4 0.516 0.378 0.114 3.372 -0.138 -0.781
O5 0.152 0.885 1.258 -8.208 -0.499 0.401
C6 2.000 0.342 0.314 1.040 -0.628 -1.279
N7 2.449 -0.536 1.393 -0.005 0.003 -0.034
H8 -3.301 -0.085 -0.101 -0.026 0.115 0.116
H9 -2.186 -1.224 0.235 0.044 -0.005 0.038
H10 -1.875 1.091 -1.511 -0.065 0.002 0.004
H11 -1.869 -0.576 -2.060 -0.050 -0.003 0.030
H12 0.517 -0.339 -1.836 0.045 -0.026 0.100
H13 -1.083 0.636 1.080 3.556 0.935 1.064
H14 2.341 1.353 0.547 -0.091 -0.035 -0.047
H15 2.481 0.039 -0.614 0.279 -0.060 0.007
H16 2.142 -1.481 1.204 0.020 -0.025 -0.013
H17 1.990 -0.258 2.252 0.007 0.003 -0.037

Bond to hydrogen, length, relaxed length, force on H away from its neighbour:
N1–H8 1.010 1.010 0.031
N1–H9 1.012 1.012 0.019
C2–H10 1.093 1.093 0.018
C2–H11 1.093 1.093 -0.008
C3–H12 1.080 1.080 -0.042
O5–H13 1.272 0.979 -3.783
C6–H14 1.092 1.092 -0.071
C6–H15 1.088 1.088 0.134
N7–H16 1.011 1.011 0.020
N7–H17 1.013 1.013 -0.034

## NCC(=O)/C=C(/O)c1ccc(N)cc1

Energy above the relaxed shape: 0.192 eV

atom x y z Fx Fy Fz
N1 -2.799 -2.077 3.041 -0.011 -0.013 -0.022
C2 -2.541 -2.323 1.639 -0.010 0.017 0.037
C3 -1.543 -1.376 0.975 -0.003 -0.001 -0.005
O4 -1.027 -0.479 1.618 -0.001 -0.003 -0.007
C5 -1.298 -1.671 -0.438 0.012 0.010 -0.006
C6 -0.393 -1.083 -1.249 -0.010 -0.011 0.026
O7 -0.211 -1.659 -2.468 0.012 0.007 -0.008
C8 0.449 0.095 -0.986 -0.033 -0.025 -0.007
C9 -0.077 1.272 -0.449 0.016 -0.011 -0.008
C10 0.725 2.383 -0.269 -0.001 0.045 0.006
C11 2.083 2.348 -0.604 0.116 -0.078 0.034
N12 2.872 3.482 -0.461 3.157 -0.493 0.058
C13 2.613 1.173 -1.139 -0.043 -0.036 -0.022
C14 1.801 0.066 -1.335 0.036 0.036 0.010
H15 -1.938 -2.191 3.560 0.013 0.008 0.003
H16 -3.045 -1.103 3.162 0.003 0.000 0.003
H17 -3.476 -2.263 1.077 0.001 0.000 -0.005
H18 -2.180 -3.345 1.507 0.002 -0.011 -0.008
H19 -1.840 -2.509 -0.859 0.003 0.007 0.001
H20 0.324 -1.065 -3.003 -0.008 -0.002 -0.002
H21 -1.118 1.310 -0.171 -0.004 0.006 -0.002
H22 0.300 3.292 0.137 0.003 -0.003 0.004
H23 2.558 4.133 0.238 0.085 0.000 0.059
H24 3.960 3.288 -0.387 -3.335 0.559 -0.141
H25 3.663 1.127 -1.398 -0.001 0.006 0.011
H26 2.236 -0.843 -1.730 0.002 -0.008 -0.009

Bond to hydrogen, length, relaxed length, force on H away from its neighbour:
N1–H15 1.012 1.012 0.012
N1–H16 1.012 1.012 0.000
C2–H17 1.093 1.093 0.002
C2–H18 1.092 1.092 0.012
C5–H19 1.083 1.083 -0.007
O7–H20 0.962 0.962 -0.005
C9–H21 1.078 1.078 0.004
C10–H22 1.082 1.082 -0.002
N12–H23 1.005 1.005 0.014
N12–H24 1.108 1.007 -3.383
C13–H25 1.082 1.082 -0.004
C14–H26 1.082 1.082 0.011